## Conformers (calculated, isolated molecules, atoms numbered as in the SMILES, hydrogens last, from a machine-learned potential, ±0.4 kJ/mol)

### CCc1cccc(C#C[C@@H]2CCCCO2)c1

conformer: shape, ΔE (kJ/mol)
1: C1-C2-C3-C4 -89°; C9 on C10 equatorial, 0.0
2: C1-C2-C3-C4 88°; C9 on C10 equatorial, 0.1
3: C1-C2-C3-C4 -154°; C9 on C10 equatorial, 3.6
4: C1-C2-C3-C4 -23°; C9 on C10 equatorial, 3.9
5: C1-C2-C3-C4 90°, 18.9

### C#C[C@@H](N)C(=O)NCSC

1: C2-C3-N4-H13 -158°; C2-C3-C5-O6 80°; C3-C5-N7-C8 171°; C5-N7-C8-S9 -103°; N7-C8-S9-C10 65°, 0.0
2: C2-C3-N4-H13 39°; C2-C3-C5-O6 40°; C3-C5-N7-C8 178°; C5-N7-C8-S9 -104°; N7-C8-S9-C10 66°; hydrogen bond N7-H···N4 2.13 Å, 1.3
3: C2-C3-N4-H13 -76°; C2-C3-C5-O6 44°; C3-C5-N7-C8 -174°; C5-N7-C8-S9 104°; N7-C8-S9-C10 -66°, 1.9
4: C2-C3-N4-H13 -156°; C2-C3-C5-O6 82°; C3-C5-N7-C8 -179°; C5-N7-C8-S9 105°; N7-C8-S9-C10 -66°, 2.5

### CCN(CN)[C@@H]1[C@@H](C=O)CN[C@H]1OCCN

1: C1-C2-N3-C4 -170°; C2-N3-C4-N5 158°; N3-C4-N5-H24 64°; C2-N3-C6-C7 45°; C6-C7-C8-O9 63°, 0.0
2: C1-C2-N3-C4 64°; C2-N3-C4-N5 59°; N3-C4-N5-H24 -66°; C2-N3-C6-C7 76°; C6-C7-C8-O9 118°; hydrogen bond N5-H···O13 2.18 Å; hydrogen bond N16-H···N11 2.13 Å, 3.8
3: C1-C2-N3-C4 153°; C2-N3-C4-N5 -72°; N3-C4-N5-H24 -65°; C2-N3-C6-C7 -83°; C6-C7-C8-O9 105°, 10.8
4: C1-C2-N3-C4 -61°; C2-N3-C4-N5 -61°; N3-C4-N5-H24 154°; C2-N3-C6-C7 -68°; C6-C7-C8-O9 114°, 11.5
5: C1-C2-N3-C4 -63°; C2-N3-C4-N5 -141°; N3-C4-N5-H24 -79°; C2-N3-C6-C7 169°; C6-C7-C8-O9 -118°; hydrogen bond N5-H···O9 2.20 Å, 12.1

### CCN(CN)[C@@H]1[C@H](C=O)CN[C@@H]1OCCN

1: C1-C2-N3-C4 -70°; C2-N3-C4-N5 -69°; N3-C4-N5-H24 170°; C2-N3-C6-C7 167°; C6-C7-C8-O9 114°, 0.0
2: C1-C2-N3-C4 75°; C2-N3-C4-N5 -149°; N3-C4-N5-H24 71°; C2-N3-C6-C7 162°; C6-C7-C8-O9 -143°, 3.2
3: C1-C2-N3-C4 78°; C2-N3-C4-N5 -80°; N3-C4-N5-H24 84°; C2-N3-C6-C7 -62°; C6-C7-C8-O9 121°, 6.9
4: C1-C2-N3-C4 -73°; C2-N3-C4-N5 85°; N3-C4-N5-H24 -82°; C2-N3-C6-C7 166°; C6-C7-C8-O9 -150°, 9.3
5: C1-C2-N3-C4 71°; C2-N3-C4-N5 64°; N3-C4-N5-H24 68°; C2-N3-C6-C7 -64°; C6-C7-C8-O9 126°, 10.3

### O=C(O)[C@@H](Cl)CF

1: O1-C2-O3-H8 2°; O1-C2-C4-Cl5 -88°; C2-C4-C6-F7 68°, 0.0
2: O1-C2-O3-H8 -1°; O1-C2-C4-Cl5 107°; C2-C4-C6-F7 59°, 1.7
3: O1-C2-O3-H8 1°; O1-C2-C4-Cl5 179°; C2-C4-C6-F7 -62°, 6.4
4: O1-C2-O3-H8 -1°; O1-C2-C4-Cl5 -2°; C2-C4-C6-F7 -55°, 6.5
5: O1-C2-O3-H8 179°; O1-C2-C4-Cl5 169°; C2-C4-C6-F7 -61°, 7.5

### NC[C@@H]1c2c(Br)ccc(C(F)(F)F)c2C[C@@H]1S(N)(=O)=O

1: H21-N1-C2-C3 125°; N1-C2-C3-C4 -169°; C8-C9-C10-F11 -7°; C15-C16-S17-N18 -176°; C16-S17-N18-H31 60°; hydrogen bond N18-H···N1 2.07 Å, 0.0
2: H21-N1-C2-C3 83°; N1-C2-C3-C4 -161°; C8-C9-C10-F11 -128°; C15-C16-S17-N18 -178°; C16-S17-N18-H31 83°; hydrogen bond N18-H···N1 2.06 Å, 1.8
3: H21-N1-C2-C3 -175°; N1-C2-C3-C4 59°; C8-C9-C10-F11 -7°; C15-C16-S17-N18 -48°; C16-S17-N18-H31 88°; hydrogen bond N18-H···N1 2.00 Å, 5.7
4: H21-N1-C2-C3 32°; N1-C2-C3-C4 -175°; C8-C9-C10-F11 -9°; C15-C16-S17-N18 -59°; C16-S17-N18-H31 -87°; hydrogen bond N18-H···N1 2.03 Å, 7.1
5: H21-N1-C2-C3 -53°; N1-C2-C3-C4 53°; C8-C9-C10-F11 113°; C15-C16-S17-N18 65°; C16-S17-N18-H31 111°; hydrogen bond N1-H···O20 2.23 Å, 10.4